Enthalpies of isomers of C12H24, calculated (gas phase, 298.15 K, ±0.02 eV):

isomer	relative enthalpy (eV)
CC(C)(C)[C@@H]1CC[C@H]1C(C)(C)C	0.800
CC(C)[C@@H]1CCC[C@H]1C(C)(C)C	0.183
CC(C)[C@@H]1CC[C@@H](C(C)(C)C)C1	0.114
CC(C)[C@@H]1CCCC[C@H]1C(C)C	0.100
CC(C)[C@@H]1CCC[C@H](C(C)C)C1	0.041
CC(C)[C@H]1CC[C@H](C(C)C)CC1	0.037
CC[C@H]1CC[C@H](C(C)(C)C)CC1	0.002
CC[C@@H]1CCC[C@H](C(C)(C)C)C1	0.000